# Vibrations, computed (gas phase, harmonic)

## C#CC/C(O)=C/SC, C6H8OS

Vibrational wavenumbers, cm⁻¹: 46, 78, 108, 136, 164, 249, 299, 324, 342, 463, 550, 590, 647, 659, 664, 722, 775, 839, 927, 955, 976, 992, 996, 1157, 1235, 1285, 1334, 1355, 1421, 1467, 1474, 1490, 1687, 2185, 3046, 3050, 3082, 3147, 3150, 3214, 3463, 3630
Zero-point energy: 77.7 kcal/mol
Entropy at 298.15 K (vibrations below 60 cm^-1 counted as 60): 405.5 J/(mol K)
Rotational constants (GHz): 2.937, 0.934, 0.777

## C#CC/C(O)=C\[Si](C)(C)C, C8H14OSi

Vibrational wavenumbers, cm⁻¹: 36, 50, 99, 121, 141, 146, 157, 170, 192, 202, 214, 246, 302, 321, 372, 417, 452, 461, 613, 640, 645, 656, 677, 699, 703, 743, 769, 800, 815, 863, 865, 871, 914, 947, 980, 1171, 1196, 1259, 1288, 1292, 1299, 1327, 1416, 1456, 1458, 1460, 1466, 1471, 1474, 1479, 1683, 2180, 3026, 3027, 3027, 3058, 3091, 3106, 3108, 3110, 3112, 3114, 3114, 3119, 3465, 3822
Zero-point energy: 122.9 kcal/mol
Entropy at 298.15 K (vibrations below 60 cm^-1 counted as 60): 487.4 J/(mol K)
Rotational constants (GHz): 1.608, 0.688, 0.596